Calculated tautomeric equilibria (isolated molecules, 298.15 K, machine-learned potential, ±2 kJ/mol)

tautomer A: tautomer B | ΔH (A to B) (kJ/mol) | ΔG (A to B) (kJ/mol) | B at equilibrium (%)
- COC(=O)CC(O)=CC1CC1: COC(=O)CC(=O)CC1CC1 | -29 | -30 | >99
- COC(=O)CC(O)=CC1CC1: COC(O)=CC(O)=CC1CC1 | 85 | 85 | <1
- COC(=O)CC(O)=CC1CC1: COC(=O)C=C(O)CC1CC1 | -40 | -38 | >99